Electron affinities of radicals (calculated, isolated molecules, 298.15 K, ±0.019 eV)

radical: anion | electron affinity (eV)
[NH]c1ncccn1: [NH-]c1ncccn1 | 2.426
[NH]Nc1cccs1: [NH-]Nc1cccs1 | 0.721
N[N]c1cccs1: N[N-]c1cccs1 | 1.095
O=C[CH]SCF: O=C[CH-]SCF | 2.233